**Calculated electron affinities of radicals (gas phase, 298.15 K, ±0.6 kcal/mol)**

radical: anion; electron affinity (kcal/mol)
- [CH2]C(=O)Nc1cc2ccc(C(=O)O)cc2o1: [CH2-]C(=O)Nc1cc2ccc(C(=O)O)cc2o1; 56.4
- CC(=O)[N]c1cc2ccc(C(=O)O)cc2o1: CC(=O)[N-]c1cc2ccc(C(=O)O)cc2o1; 71.3
- CC(=O)Nc1cc2ccc(C([O])=O)cc2o1: CC(=O)Nc1cc2ccc(C(=O)[O-])cc2o1; 83.5
- [CH2]C(=O)Nc1cc2ccc(C(C)=O)cc2o1: [CH2-]C(=O)Nc1cc2ccc(C(C)=O)cc2o1; 56.0
- CC(=O)[N]c1cc2ccc(C(C)=O)cc2o1: CC(=O)[N-]c1cc2ccc(C(C)=O)cc2o1; 71.0
- [CH2]C(=O)c1ccc2cc(NC(C)=O)oc2c1: [CH2-]C(=O)c1ccc2cc(NC(C)=O)oc2c1; 48.6
- [CH2]C(=O)Nc1cc2ccc(C(C)C)cc2o1: [CH2-]C(=O)Nc1cc2ccc(C(C)C)cc2o1; 49.7
- CC(=O)[N]c1cc2ccc(C(C)C)cc2o1: CC(=O)[N-]c1cc2ccc(C(C)C)cc2o1; 61.8
- [CH2]C(=O)Nc1cc2ccc(C(N)=O)cc2o1: [CH2-]C(=O)Nc1cc2ccc(C(N)=O)cc2o1; 55.0
- CC(=O)[N]c1cc2ccc(C(N)=O)cc2o1: CC(=O)[N-]c1cc2ccc(C(N)=O)cc2o1; 69.8
- CC(=O)Nc1cc2ccc(C([NH])=O)cc2o1: CC(=O)Nc1cc2ccc(C([NH-])=O)cc2o1; 70.7
- [CH2]C(=O)Nc1cc2ccc(C)cc2o1: [CH2-]C(=O)Nc1cc2ccc(C)cc2o1; 49.3
- CC(=O)[N]c1cc2ccc(C)cc2o1: CC(=O)[N-]c1cc2ccc(C)cc2o1; 61.1
- [CH2]C(=O)Nc1cc2ccc(C3CC3)cc2o1: [CH2-]C(=O)Nc1cc2ccc(C3CC3)cc2o1; 49.5
- CC(=O)[N]c1cc2ccc(C3CC3)cc2o1: CC(=O)[N-]c1cc2ccc(C3CC3)cc2o1; 61.1